Pair of linked rings of single atoms of C, H and S, C8H8S8, calculated

Start (Å):
S 2.82 -0.03 0.05
H 2.43 1.44 0.05
C 1.40 2.49 0.03
S 0.06 2.70 0.03
H -1.41 2.56 0.01
C -2.45 1.30 0.07
S -2.73 -0.04 0.06
H -2.42 -1.39 0.08
C -1.44 -2.55 -0.05
S 0.01 -2.81 0.15
H 1.38 -2.36 0.03
C 2.38 -1.46 0.04
S 5.77 -0.05 0.06
H 5.31 0.10 1.41
C 4.33 0.11 2.27
S 2.94 -0.06 2.69
H 1.44 0.06 2.54
C 0.60 0.07 1.37
S 0.22 0.03 -0.03
H 0.49 -0.04 -1.33
C 1.49 0.05 -2.58
S 2.90 0.04 -2.76
H 4.35 -0.03 -2.33
C 5.27 -0.03 -1.38

Relaxed: 8 CHS
Energy released: 26.0 eV, ±2%

Heated to 2200 K, 1.5 ps at each temperature: C3H2S3, 2 CH2S, 2 CHS and CS